## Acidities, calculated (isolated molecules, 298.15 K, ±0.5 kcal/mol)

### NCc1c[nH]c(=O)nc1N

ion formed	atom	deprotonation enthalpy (kcal/mol)
[NH-]c1nc(=O)[nH]cc1CN	N	344.9
NCc1c[n-]c(=O)nc1N	N	346.0

### Nc1nc(=O)[nH]cc1-c1ccc(C(F)(F)F)cc1

ion formed	atom	deprotonation enthalpy (kcal/mol)
Nc1nc(=O)[n-]cc1-c1ccc(C(F)(F)F)cc1	N	334.6
[NH-]c1nc(=O)[nH]cc1-c1ccc(C(F)(F)F)cc1	N	338.8

### Nc1nc(=O)[nH]cc1-c1ccc(Cl)cc1

ion formed	atom	deprotonation enthalpy (kcal/mol)
Nc1nc(=O)[n-]cc1-c1ccc(Cl)cc1	N	337.6
[NH-]c1nc(=O)[nH]cc1-c1ccc(Cl)cc1	N	341.3

### Nc1nc(=O)[nH]cc1-c1ccccc1

ion formed	atom	deprotonation enthalpy (kcal/mol)
Nc1nc(=O)[n-]cc1-c1ccccc1	N	340.9
[NH-]c1nc(=O)[nH]cc1-c1ccccc1	N	345.0

### Nc1nc(=O)[nH]cc1B(O)O

ion formed	atom	deprotonation enthalpy (kcal/mol)
Nc1nc(=O)[nH]cc1B([O-])O	O	332.0
[NH-]c1nc(=O)[nH]cc1B(O)O	N	332.7
Nc1nc(=O)[n-]cc1B(O)O	N	338.8

### Nc1nc(=O)[nH]cc1C(=O)O

ion formed	atom	deprotonation enthalpy (kcal/mol)
Nc1nc(=O)[nH]cc1C(=O)[O-]	O	325.3
[NH-]c1nc(=O)[nH]cc1C(=O)O	N	329.0
Nc1nc(=O)[n-]cc1C(=O)O	N	333.3

### Nc1nc(=O)[nH]cc1C(F)(F)F

ion formed	atom	deprotonation enthalpy (kcal/mol)
Nc1nc(=O)[n-]cc1C(F)(F)F	N	333.6
[NH-]c1nc(=O)[nH]cc1C(F)(F)F	N	339.7

### Nc1nc(=O)[nH]cc1C(F)F

ion formed	atom	deprotonation enthalpy (kcal/mol)
Nc1nc(=O)[n-]cc1C(F)F	N	335.5
[NH-]c1nc(=O)[nH]cc1C(F)F	N	339.0

### Nc1nc(=O)[nH]cc1C1CC1

ion formed	atom	deprotonation enthalpy (kcal/mol)
Nc1nc(=O)[n-]cc1C1CC1	N	345.9
[NH-]c1nc(=O)[nH]cc1C1CC1	N	347.8

### Nc1nc(=O)[nH]cc1C1CO1

ion formed	atom	deprotonation enthalpy (kcal/mol)
Nc1nc(=O)[n-]cc1C1CO1	N	341.0
[NH-]c1nc(=O)[nH]cc1C1CO1	N	342.5

### Nc1nc(=O)[nH]cc1C=O

ion formed	atom	deprotonation enthalpy (kcal/mol)
Nc1nc(=O)[n-]cc1C=O	N	330.6
[NH-]c1nc(=O)[nH]cc1C=O	N	342.5

### Nc1nc(=O)[nH]cc1CCl

ion formed	atom	deprotonation enthalpy (kcal/mol)
Nc1nc(=O)[n-]cc1CCl	N	337.2
[NH-]c1nc(=O)[nH]cc1CCl	N	341.3